# Reaction energies (computed, isolated molecules, 298.15 K, machine-learned potential, ±0.6 kcal/mol)

reaction: ΔH (kcal/mol)
- Cc1ccnc(C(=O)O)c1 + ClCl -> Cc1ccnc(C(=O)O)c1Cl + Cl: -23.6
- COCSC + OO -> COCS(C)=O + O: -49.3